Geometry (calculated, isolated molecules, Å, at the energy minimum):

28
C9H15BO3
O -0.351 -0.973 1.238
C 1.063 -2.437 -0.110
H 0.185 1.199 -1.575
H 1.491 -1.704 1.840
C 0.468 -2.073 -1.244
H 0.892 0.548 1.844
H 0.740 5.131 -2.661
H 1.912 -3.110 -0.130
C 0.128 4.245 -2.583
H -1.202 2.022 -2.273
C 0.229 0.306 1.005
H -0.393 -1.418 -1.237
H 1.167 3.466 -0.943
C -1.163 2.062 -0.148
B -0.072 -3.248 2.015
C 0.611 -2.024 1.263
C -0.870 1.308 0.915
C -0.459 2.074 -1.475
H -1.979 2.770 -0.055
C 0.356 3.323 -1.650
O 0.647 -4.384 2.207
H 0.834 0.281 0.099
O -1.352 -3.148 2.449
H -1.691 -2.272 2.234
H 0.826 -2.430 -2.198
H 0.135 -5.059 2.658
H -0.678 4.131 -3.296
H -1.475 1.415 1.808
SMILES: C=CC/C=C\CO[C@H](C=C)B(O)O

33
C12H20O
H 0.272 5.831 -1.587
H -0.045 3.736 1.495
C -1.118 -2.454 0.990
C 1.202 -3.910 -0.179
H -0.748 0.639 -0.539
H 0.924 -3.851 -1.234
H -1.526 6.095 -1.922
H -0.978 -2.643 2.050
C 0.016 -1.750 0.307
H -0.630 1.634 2.384
H 2.240 -1.625 -1.332
H -1.766 0.078 0.790
H 3.398 -2.283 -0.177
H 1.032 3.722 -0.748
C 2.456 -1.743 -0.267
C 1.333 -2.513 0.416
H -2.017 3.846 -1.139
C -0.522 1.725 1.310
H -2.401 -2.636 -0.669
C -0.173 2.910 0.804
H 1.563 -2.599 1.482
H 0.054 2.353 -1.252
H -0.230 -1.619 -0.757
C -0.738 5.443 -1.575
C 0.050 3.255 -0.641
H -3.036 -3.328 0.922
H 2.153 -4.437 -0.115
C -0.994 4.207 -1.148
H 0.446 -4.503 0.332
C -0.774 0.471 0.542
C -2.246 -2.824 0.386
O 0.223 -0.473 0.902
H 2.578 -0.754 0.168
SMILES: C=CC/C=C\CO[C@H](C=C)C(C)C